Distorted molecules: computed positions (Å) and forces (eV/Å, ±0.009); atoms in the order of the SMILES, hydrogens last

C=C[C@H](N)OC(=O)Cc1ccc(C#N)cc1:

Energy above the relaxed shape: 1.429 eV

{"atoms": ["C", "C", "C", "N", "O", "C", "O", "C", "C", "C", "C", "C", "C", "N", "C", "C", "H", "H", "H", "H", "H", "H", "H", "H", "H", "H", "H", "H"],
 "positions": [[-2.658, -2.518, 0.327], [-1.638, -2.592, 1.176], [-0.214, -2.613, 0.732], [0.502, -3.694, 1.305], [0.321, -1.289, 1.115], [1.476, -0.958, 0.53], [2.106, -1.689, -0.196], [1.866, 0.467, 0.854], [1.059, 1.417, 0.007], [-0.201, 1.844, 0.427], [-0.765, 2.624, -0.432], [-0.462, 3.114, -1.6], [-1.244, 3.988, -2.425], [-1.876, 4.692, -3.094], [0.794, 2.688, -2.032], [1.545, 1.842, -1.228], [-3.68, -2.513, 0.675], [-2.494, -2.464, -0.741], [-1.809, -2.647, 2.245], [-0.137, -2.667, -0.351], [1.459, -3.705, 0.988], [0.472, -3.677, 2.314], [1.679, 0.654, 1.91], [2.927, 0.573, 0.646], [-0.59, 1.505, 1.377], [-1.934, 3.024, -0.04], [1.174, 3.02, -2.987], [2.517, 1.507, -1.564]],
 "forces": [[0.01, 0.005, -0.04], [0.025, -0.01, 0.025], [-0.025, 0.0, -0.02], [-0.013, -0.005, -0.011], [-0.013, 0.012, 0.003], [0.004, 0.019, -0.004], [0.002, -0.003, -0.005], [0.126, -0.03, -0.034], [0.664, -0.601, 0.413], [3.764, -3.095, 1.974], [-10.897, 3.9, 3.342], [2.803, 0.714, -3.943], [-0.234, -0.093, 0.387], [0.107, -0.069, 0.032], [0.558, 0.164, -0.825], [0.039, 0.01, -0.032], [-0.02, 0.002, 0.009], [-0.004, -0.007, 0.014], [0.005, 0.007, 0.004], [0.007, -0.001, 0.002], [0.02, -0.005, -0.007], [-0.004, -0.002, 0.023], [-0.005, 0.003, -0.011], [0.013, -0.016, 0.016], [-0.25, 0.241, -0.199], [3.211, -1.094, -1.083], [0.116, -0.047, -0.034], [-0.005, 0.003, 0.003]]}

O/C(=C/Oc1ccccc1)CF:

Energy above the relaxed shape: 0.153 eV

{"atoms": ["O", "C", "C", "O", "C", "C", "C", "C", "C", "C", "C", "F", "H", "H", "H", "H", "H", "H", "H", "H", "H"],
 "positions": [[0.252, 3.565, 1.299], [-0.3, 2.55, 0.537], [0.522, 1.572, 0.132], [0.022, 0.671, -0.827], [0.304, -0.666, -0.574], [0.63, -1.164, 0.676], [0.914, -2.519, 0.868], [0.815, -3.396, -0.206], [0.458, -2.883, -1.456], [0.216, -1.531, -1.673], [-1.702, 2.692, 0.088], [-2.473, 3.038, 1.235], [-0.463, 3.874, 1.881], [1.559, 1.46, 0.415], [0.748, -0.49, 1.544], [1.17, -2.862, 1.883], [1.002, -4.437, -0.07], [0.4, -3.543, -2.349], [-0.039, -1.144, -2.633], [-1.827, 3.501, -0.614], [-2.103, 1.768, -0.283]],
 "forces": [[-0.994, -0.178, 0.073], [1.365, -0.052, 0.002], [-1.099, -0.406, -0.723], [0.68, -0.09, 0.883], [-0.185, 0.18, -0.606], [0.535, 0.611, 1.174], [-0.184, -0.027, 0.171], [-0.148, 0.649, 0.027], [0.044, -0.533, -1.228], [0.139, -0.183, 1.185], [-0.37, 0.263, 1.165], [0.306, -0.015, -0.439], [0.387, -0.033, -0.226], [-0.053, 0.094, 0.026], [-0.289, -0.373, -0.7], [-0.101, 0.123, -0.699], [0.093, -0.465, -0.035], [0.035, 0.387, 0.914], [-0.096, 0.141, -0.435], [-0.041, 0.219, -0.238], [-0.022, -0.312, -0.291]]}